Proton affinities of CS(=O)(=O)CC(Cl)c1ccc(C(F)(F)F)cc1 (computed, isolated molecules, 298.15 K, machine-learned potential, ±0.03 eV)

| ion formed | atom | proton affinity (eV) |
| --- | --- | --- |
| CS(=O)(=[OH+])CC(Cl)c1ccc(C(F)(F)F)cc1 | O | 8.378 |